Enthalpies of isomers of C3HF3N2O (calculated, gas phase, 298.15 K, from a machine-learned potential, ±0.4 kcal/mol)

isomer	enthalpy above the lowest of these (kcal/mol)
FC(F)(F)c1cnno1	19.4
FC(F)(F)c1ncno1	6.8
FC(F)(F)c1ncon1	6.0
FC(F)(F)c1nnco1	0.0